# Computed effects of one substituent (gas phase, 298.15 K, ±0.5 kcal/mol)

## Bond dissociation enthalpy

| substituent | molecule | product | bond dissociation enthalpy (kcal/mol) |
| --- | --- | --- | --- |
| 2-oxopropyl | C#CCC(N)(O)CC(C)=O | C#C[CH]C(N)(O)CC(C)=O + [H] | 90.5 |
| methyl | C#CCC(C)(N)O | C#C[CH]C(C)(N)O + [H] | 92.1 |
| H | C#CCC(N)O | C#C[CH]C(N)O + [H] | 91.6 |
| ethyl | C#CCC(N)(O)CC | C#C[CH]C(N)(O)CC + [H] | 91.3 |
| allyl | C#CCC(N)(O)CC=C | C#C[CH]C(N)(O)CC=C + [H] | 91.8 |
| chloromethyl | C#CCC(N)(O)CCl | C#C[CH]C(N)(O)CCl + [H] | 90.8 |

## Oxime formation with NO

| substituent | molecule | product | reaction enthalpy (kcal/mol) |
| --- | --- | --- | --- |
| dimethylphosphino | CP(C)C(CC=O)CS(C)(=O)=O | CP(C)C(CC=NO)CS(C)(=O)=O + O | -11.3 |
| methyl | CC(CC=O)CS(C)(=O)=O | CC(CC=NO)CS(C)(=O)=O + O | -11.3 |
| bromo | CS(=O)(=O)CC(Br)CC=O | CS(=O)(=O)CC(Br)CC=NO + O | -12.6 |
| 4-pyridyl | CS(=O)(=O)CC(CC=O)c1ccncc1 | CS(=O)(=O)CC(CC=NO)c1ccncc1 + O | -11.7 |
| phenyl | CS(=O)(=O)CC(CC=O)c1ccccc1 | CS(=O)(=O)CC(CC=NO)c1ccccc1 + O | -13.1 |
| aminomethyl | CS(=O)(=O)CC(CN)CC=O | CS(=O)(=O)CC(CN)CC=NO + O | -12.4 |
| propynyl | CC#CC(CC=O)CS(C)(=O)=O | CC#CC(CC=NO)CS(C)(=O)=O + O | -12.7 |
| H | CS(=O)(=O)CCCC=O | CS(=O)(=O)CCCC=NO + O | -11.6 |
| hydroxy | CS(=O)(=O)CC(O)CC=O | CS(=O)(=O)CC(O)CC=NO + O | -12.1 |

## Proton affinity

| substituent | molecule | product | proton affinity (kcal/mol) |
| --- | --- | --- | --- |
| hydroxy | CN(CO)C(=O)CC=O | CN(CO)C(=[OH+])CC=O | 216.9 |
| isopropyl | CC(C)CN(C)C(=O)CC=O | CC(C)CN(C)C(=[OH+])CC=O | 223.0 |
| phenyl | CN(Cc1ccccc1)C(=O)CC=O | CN(Cc1ccccc1)C(=[OH+])CC=O | 223.1 |
| mercapto | CN(CS)C(=O)CC=O | CN(CS)C(=[OH+])CC=O | 216.8 |
| ethynyl | C#CCN(C)C(=O)CC=O | C#CCN(C)C(=[OH+])CC=O | 219.4 |
| cyclopropyl | CN(CC1CC1)C(=O)CC=O | CN(CC1CC1)C(=[OH+])CC=O | 222.9 |
| hydroxymethyl | CN(CCO)C(=O)CC=O | CN(CCO)C(=[OH+])CC=O | 224.3 |
| ethyl | CCCN(C)C(=O)CC=O | CCCN(C)C(=[OH+])CC=O | 223.1 |
| cyano | CN(CC#N)C(=O)CC=O | CN(CC#N)C(=[OH+])CC=O | 210.4 |
| acetyl | CC(=O)CN(C)C(=O)CC=O | CC(=O)CN(C)C(=[OH+])CC=O | 221.2 |
| trifluoromethyl | CN(CC(F)(F)F)C(=O)CC=O | CN(CC(F)(F)F)C(=[OH+])CC=O | 213.8 |
| benzyl | CN(CCc1ccccc1)C(=O)CC=O | CN(CCc1ccccc1)C(=[OH+])CC=O | 227.0 |
| formyl | CN(CC=O)C(=O)CC=O | CN(CC=O)C(=[OH+])CC=O | 218.7 |
| tert-butyl | CN(CC(C)(C)C)C(=O)CC=O | CN(CC(C)(C)C)C(=[OH+])CC=O | 223.4 |
| methoxycarbonyl | COC(=O)CN(C)C(=O)CC=O | COC(=O)CN(C)C(=[OH+])CC=O | 220.9 |
| methylsulfonyl | CN(CS(C)(=O)=O)C(=O)CC=O | CN(CS(C)(=O)=O)C(=[OH+])CC=O | 214.4 |
| methoxy | COCN(C)C(=O)CC=O | COCN(C)C(=[OH+])CC=O | 219.2 |
| acetoxy | CC(=O)OCN(C)C(=O)CC=O | CC(=O)OCN(C)C(=[OH+])CC=O | 222.5 |
| chloro | CN(CCl)C(=O)CC=O | CN(CCl)C(=[OH+])CC=O | 213.7 |
| bromo | CN(CBr)C(=O)CC=O | CN(CBr)C(=[OH+])CC=O | 213.3 |